Computed positions (Å), relaxed molecules. Atoms in the order of the SMILES, hydrogens last

N=C(CCCl)C(F)F:

Angles: N1–C2–C3 122°, N1–C2–C6 123°, C3–C2–C6 115°, C2–C3–C4 112°, C3–C4–Cl5 110°, C2–C6–F7 111°, C2–C6–F8 109°, F7–C6–F8 108°

14
N=C(CCCl)C(F)F
N -1.47 0.71 0.31
C -0.53 -0.14 0.35
C 0.75 0.07 -0.40
C 0.73 1.36 -1.20
Cl 2.26 1.53 -2.10
C -0.62 -1.45 1.12
F -1.76 -1.50 1.84
F 0.42 -1.53 1.99
H -2.26 0.39 0.88
H 0.92 -0.78 -1.07
H 1.58 0.08 0.30
H 0.63 2.22 -0.56
H -0.07 1.36 -1.93
H -0.58 -2.32 0.47

C=C[C@@H](S/C=C\F)c1ccc(OC)cc1:

Angles: C1–C2–C3 124°, C2–C3–S4 111°, C2–C3–C8 113°, S4–C3–C8 107°, C3–S4–C5 100°, S4–C5–C6 124°, C5–C6–F7 122°, C3–C8–C9 120°, C3–C8–C15 122°, C9–C8–C15 118°, C8–C9–C10 122°, C9–C10–C11 119°, C10–C11–O12 124°, C10–C11–C14 119°, O12–C11–C14 116°, C11–O12–C13 117°, C11–C14–C15 120°, C8–C15–C14 121°

28
C=C[C@@H](S/C=C\F)c1ccc(OC)cc1
C -2.35 -0.69 -2.55
C -1.89 -0.83 -1.31
C -1.27 0.28 -0.52
S -2.30 0.69 0.95
C -3.79 1.13 0.15
C -4.73 1.89 0.70
F -4.59 2.40 1.94
C 0.10 -0.06 -0.01
C 1.20 0.67 -0.42
C 2.49 0.36 0.01
C 2.68 -0.71 0.89
O 3.88 -1.10 1.37
C 5.01 -0.37 0.95
C 1.57 -1.45 1.32
C 0.31 -1.13 0.87
H -2.78 -1.52 -3.09
H -2.30 0.27 -3.06
H -1.94 -1.79 -0.81
H -1.21 1.18 -1.14
H -3.97 0.73 -0.84
H -5.67 2.14 0.24
H 1.07 1.50 -1.10
H 3.33 0.95 -0.33
H 4.94 0.68 1.26
H 5.87 -0.83 1.44
H 5.14 -0.43 -0.13
H 1.74 -2.27 2.00
H -0.54 -1.71 1.22

Cc1ccc(N(C(=O)O)C(C)(C)C)cc1:

Angles: C1–C2–C3 120°, C1–C2–C15 121°, C3–C2–C15 119°, C2–C3–C4 121°, C3–C4–C5 120°, C4–C5–N6 121°, C4–C5–C14 119°, N6–C5–C14 120°, C5–N6–C7 119°, C5–N6–C10 121°, C7–N6–C10 120°, N6–C7–O8 126°, N6–C7–O9 112°, O8–C7–O9 121°, N6–C10–C11 110°, N6–C10–C12 109°, N6–C10–C13 110°, C11–C10–C12 108°, C11–C10–C13 109°, C12–C10–C13 111°, C5–C14–C15 120°, C2–C15–C14 121°

32
Cc1ccc(N(C(=O)O)C(C)(C)C)cc1
C -3.74 2.66 0.62
C -2.57 1.79 0.25
C -2.67 0.40 0.35
C -1.59 -0.41 0.03
C -0.39 0.15 -0.40
N 0.73 -0.68 -0.72
C 0.86 -1.15 -1.98
O 1.75 -1.87 -2.39
O -0.13 -0.71 -2.80
C 1.73 -1.06 0.33
C 1.36 -0.40 1.65
C 3.11 -0.55 -0.09
C 1.74 -2.57 0.52
C -0.29 1.53 -0.51
C -1.37 2.34 -0.18
H -4.66 2.28 0.19
H -3.87 2.71 1.70
H -3.60 3.68 0.26
H -3.59 -0.05 0.68
H -1.67 -1.49 0.10
H 0.07 -1.11 -3.65
H 1.37 0.68 1.58
H 0.37 -0.71 1.99
H 2.09 -0.71 2.40
H 3.44 -1.01 -1.02
H 3.10 0.53 -0.21
H 3.84 -0.80 0.69
H 2.48 -2.84 1.27
H 1.98 -3.08 -0.41
H 0.76 -2.91 0.86
H 0.64 1.97 -0.85
H -1.28 3.42 -0.28

C=C/C=C(/CC#N)C(=O)C(F)F:

Angles: C1–C2–C3 120°, C2–C3–C4 129°, C3–C4–C5 122°, C3–C4–C8 122°, C5–C4–C8 117°, C4–C5–C6 113°, C5–C6–N7 179°, C4–C8–O9 125°, C4–C8–C10 119°, O9–C8–C10 116°, C8–C10–F11 110°, C8–C10–F12 110°, F11–C10–F12 107°

19
C=C/C=C(/CC#N)C(=O)C(F)F
C 1.74 2.92 -0.17
C 1.52 1.60 -0.10
C 0.17 1.08 -0.17
C -0.24 -0.20 -0.13
C -1.72 -0.57 -0.17
C -2.59 0.60 -0.25
N -3.27 1.54 -0.31
C 0.72 -1.32 -0.03
O 1.89 -1.26 -0.35
C 0.25 -2.67 0.54
F -0.65 -3.24 -0.30
F -0.37 -2.49 1.74
H 2.74 3.33 -0.11
H 0.92 3.62 -0.29
H 2.34 0.91 0.00
H -0.60 1.84 -0.23
H -1.93 -1.20 -1.03
H -2.00 -1.14 0.71
H 1.09 -3.34 0.66

CC(=O)OC=C=CCC#N:

Angles: C1–C2–O3 127°, C1–C2–O4 110°, O3–C2–O4 123°, C2–O4–C5 116°, O4–C5–C6 120°, C5–C6–C7 177°, C6–C7–C8 123°, C7–C8–C9 112°, C8–C9–N10 179°

17
CC(=O)OC=C=CCC#N
C 0.32 1.59 -3.28
C 0.37 1.92 -1.82
O 0.41 3.02 -1.33
O 0.37 0.77 -1.08
C 0.44 0.93 0.29
C 0.43 -0.12 1.07
C 0.41 -1.13 1.89
C -0.86 -1.70 2.48
C -0.99 -3.13 2.21
N -1.07 -4.26 1.99
H -0.55 0.97 -3.48
H 1.20 1.03 -3.55
H 0.27 2.51 -3.85
H 0.50 1.95 0.64
H 1.34 -1.61 2.19
H -1.72 -1.18 2.07
H -0.87 -1.56 3.56

C[C@@H](O)[C@H](O)Cc1ccc(C(F)(F)F)cc1:

Angles: C1–C2–O3 107°, C1–C2–C4 113°, O3–C2–C4 110°, C2–C4–O5 105°, C2–C4–C6 113°, O5–C4–C6 111°, C4–C6–C7 111°, C6–C7–C8 121°, C6–C7–C16 121°, C8–C7–C16 118°, C7–C8–C9 121°, C8–C9–C10 120°, C9–C10–C11 121°, C9–C10–C15 120°, C11–C10–C15 119°, C10–C11–F12 112°, C10–C11–F13 112°, C10–C11–F14 111°, F12–C11–F13 108°, F12–C11–F14 107°, F13–C11–F14 107°, C10–C15–C16 120°, C7–C16–C15 121°

29
C[C@@H](O)[C@H](O)Cc1ccc(C(F)(F)F)cc1
C -3.59 1.61 0.77
C -2.47 2.18 -0.08
O -2.29 3.53 0.32
C -1.16 1.42 0.08
O -0.22 2.15 -0.70
C -1.25 -0.03 -0.38
C 0.08 -0.71 -0.28
C 0.94 -0.79 -1.38
C 2.20 -1.37 -1.27
C 2.61 -1.89 -0.05
C 3.95 -2.55 0.09
F 4.57 -2.17 1.21
F 4.76 -2.28 -0.94
F 3.83 -3.88 0.15
C 1.77 -1.82 1.06
C 0.52 -1.24 0.94
H -4.45 2.29 0.72
H -3.91 0.64 0.41
H -3.28 1.53 1.81
H -2.75 2.14 -1.14
H -1.48 3.83 -0.10
H -0.87 1.46 1.14
H 0.65 1.78 -0.56
H -1.61 -0.05 -1.41
H -1.98 -0.56 0.24
H 0.61 -0.39 -2.33
H 2.85 -1.42 -2.13
H 2.10 -2.22 2.01
H -0.13 -1.19 1.80

CC(C)(C)c1ccnc(C2CC2)n1:

Angles: C1–C2–C3 110°, C1–C2–C4 109°, C1–C2–C5 112°, C3–C2–C4 109°, C3–C2–C5 108°, C4–C2–C5 108°, C2–C5–C6 124°, C2–C5–N13 116°, C6–C5–N13 121°, C5–C6–C7 117°, C6–C7–N8 124°, C7–N8–C9 115°, N8–C9–C10 116°, N8–C9–N13 126°, C10–C9–N13 118°, C9–C10–C11 119°, C9–C10–C12 118°, C11–C10–C12 59°, C10–C11–C12 60°, C10–C12–C11 60°, C5–N13–C9 118°

29
CC(C)(C)c1ccnc(C2CC2)n1
C 2.43 -0.03 1.95
C 1.23 -0.54 1.17
C 1.66 -1.69 0.26
C 0.16 -1.04 2.15
C 0.61 0.54 0.30
C 1.09 1.85 0.23
C 0.41 2.72 -0.61
N -0.65 2.37 -1.33
C -1.04 1.09 -1.19
C -2.21 0.67 -1.99
C -3.15 -0.36 -1.41
C -2.24 -0.74 -2.54
N -0.46 0.17 -0.41
H 2.84 -0.84 2.56
H 3.23 0.32 1.29
H 2.16 0.78 2.63
H 2.09 -2.50 0.87
H 2.42 -1.36 -0.45
H 0.81 -2.08 -0.30
H -0.16 -0.24 2.82
H 0.57 -1.85 2.76
H -0.71 -1.41 1.61
H 1.95 2.18 0.79
H 0.74 3.75 -0.71
H -2.63 1.46 -2.59
H -4.20 -0.23 -1.62
H -2.89 -0.74 -0.43
H -1.39 -1.36 -2.30
H -2.67 -0.87 -3.52